## Calculated bonds broken and formed (gas phase, 298.15 K, bond dissociation enthalpies in kJ/mol, from a machine-learned potential, ±2 kJ/mol)

CC#CCC=N + chlorine (ClCl) → N=CCC#CCCl + hydrogen chloride (Cl)
Broken: C-H in CC#CCC=N 382.5, Cl-Cl in chlorine (ClCl) 242.0
Formed: C-Cl in N=CCC#CCCl 291.9, H-Cl in hydrogen chloride (Cl) 431.1
ΔH = 624.5 - 723.0 = -98.5 kJ/mol

CN(C)C=CCN + hydrogen fluoride (F) → CN(C)C=CF + methylamine (CN)
Broken: C-C in CN(C)C=CCN 394.3, F-H in hydrogen fluoride (F) 570.3
Formed: C-F in CN(C)C=CF 505.7, C-H in methylamine (CN) 387.8
ΔH = 964.6 - 893.5 = 71.1 kJ/mol

CCC(=N)OCC1CO1 + ammonia (N) → ethylamine (CCN) + N=COCC1CO1
Broken: C-C in CCC(=N)OCC1CO1 393.7, N-H in ammonia (N) 448.6
Formed: C-N in ethylamine (CCN) 356.1, C-H in N=COCC1CO1 425.2
ΔH = 842.3 - 781.3 = 61.0 kJ/mol

C#Cc1ccc(N)[nH]1 + hydrogen ([H][H]) → ammonia (N) + C#Cc1ccc[nH]1
Broken: N-C in C#Cc1ccc(N)[nH]1 455.3, H-H in hydrogen ([H][H]) 435.4
Formed: N-H in ammonia (N) 448.6, C-H in C#Cc1ccc[nH]1 501.4
ΔH = 890.7 - 950.0 = -59.3 kJ/mol

FCc1ncccc1F + hydrogen fluoride (F) → fluorine (FF) + 2-fluoromethylpyridine (FCc1ccccn1)
Broken: F-C in FCc1ncccc1F 521.3, F-H in hydrogen fluoride (F) 570.3
Formed: F-F in fluorine (FF) 160.4, C-H in 2-fluoromethylpyridine (FCc1ccccn1) 478.8
ΔH = 1091.6 - 639.2 = 452.4 kJ/mol

CC(C)c1ccc(C(N)=O)cc1 + chloromethane (CCl) → acetamide (CC(N)=O) + CC(C)c1ccc(Cl)cc1
Broken: C-C in CC(C)c1ccc(C(N)=O)cc1 422.8, C-Cl in chloromethane (CCl) 349.7
Formed: C-C in acetamide (CC(N)=O) 366.9, C-Cl in CC(C)c1ccc(Cl)cc1 406.9
ΔH = 772.5 - 773.8 = -1.3 kJ/mol